# Acidities, calculated (isolated molecules, 298.15 K, from a machine-learned potential, ±1.9 kJ/mol)

## COC(=O)CC(N)=O

| ion formed | atom | deprotonation enthalpy (kJ/mol) |
| --- | --- | --- |
| COC(=O)[CH-]C(N)=O | C | 1443 |
| COC(=O)CC([NH-])=O | N | 1489 |

## C=CC(O)S(C)=O

| ion formed | atom | deprotonation enthalpy (kJ/mol) |
| --- | --- | --- |
| C=CC([O-])S(C)=O | O | 1464 |
| C=C[C-](O)S(C)=O | C | 1524 |
| C=CC(O)S([CH2-])=O | C | 1524 |